Conformers (computed, gas phase, atoms numbered as in the SMILES, hydrogens last, from a machine-learned potential, ±0.1 kcal/mol)

COC(=O)[C@H]1C[C@H]2CC[C@H]2C1:

conformer: shape | energy above the lowest (kcal/mol)
- 1: C1-O2-C3-O4 0°; O2-C3-C5-C6 52° | 0.00
- 2: C1-O2-C3-O4 1°; O2-C3-C5-C6 114° | 1.17
- 3: C1-O2-C3-O4 1°; O2-C3-C5-C6 -55° | 1.88

COCCOCc1ccc([N+](=O)[O-])cc1:

- 1: C1-O2-C3-C4 -177°; O2-C3-C4-O5 71°; C3-C4-O5-C6 -165°; C4-O5-C6-C7 74°; O5-C6-C7-C8 -160° | 0.00
- 2: C1-O2-C3-C4 -180°; O2-C3-C4-O5 79°; C3-C4-O5-C6 -75°; C4-O5-C6-C7 -64°; O5-C6-C7-C8 116° | 0.47
- 3: C1-O2-C3-C4 -179°; O2-C3-C4-O5 72°; C3-C4-O5-C6 -88°; C4-O5-C6-C7 -179°; O5-C6-C7-C8 177° | 0.71
- 4: C1-O2-C3-C4 -79°; O2-C3-C4-O5 -69°; C3-C4-O5-C6 163°; C4-O5-C6-C7 -74°; O5-C6-C7-C8 -26° | 1.02
- 5: C1-O2-C3-C4 179°; O2-C3-C4-O5 -73°; C3-C4-O5-C6 174°; C4-O5-C6-C7 69°; O5-C6-C7-C8 44° | 1.06

CC(C)(C)c1cccc(/C=C/C(N)=O)c1:

- 1: C1-C2-C5-C6 -1°; C8-C9-C10-C11 -2°; C10-C11-C12-N13 -180°; C11-C12-N13-H30 -4° | 0.00
- 2: C1-C2-C5-C6 60°; C8-C9-C10-C11 178°; C10-C11-C12-N13 180°; C11-C12-N13-H30 -7° | 0.02
- 3: C1-C2-C5-C6 59°; C8-C9-C10-C11 3°; C10-C11-C12-N13 -180°; C11-C12-N13-H30 176° | 0.06
- 4: C1-C2-C5-C6 179°; C8-C9-C10-C11 173°; C10-C11-C12-N13 -19°; C11-C12-N13-H30 -25° | 1.33
- 5: C1-C2-C5-C6 119°; C8-C9-C10-C11 -178°; C10-C11-C12-N13 21°; C11-C12-N13-H30 26° | 1.47

N/C=C\C=C/c1ccncc1:

- 1: H12-N1-C2-C3 -160°; C2-C3-C4-C5 172°; C4-C5-C6-C7 148° | 0.00
- 2: H12-N1-C2-C3 -19°; C2-C3-C4-C5 42°; C4-C5-C6-C7 23° | 1.30
- 3: H12-N1-C2-C3 156°; C2-C3-C4-C5 -179°; C4-C5-C6-C7 -90° | 2.16

N/C=C\C=C\c1ccncc1:

- 1: H12-N1-C2-C3 157°; C2-C3-C4-C5 -179°; C4-C5-C6-C7 -178° | 0.00
- 2: H12-N1-C2-C3 155°; C2-C3-C4-C5 27°; C4-C5-C6-C7 16° | 1.16

COC[C@@H](O)[C@@H](O)CC(C)=O:

- 1: C1-O2-C3-C4 177°; O2-C3-C4-O5 166°; C3-C4-O5-H18 88°; C3-C4-C6-O7 -72°; C4-C6-O7-H20 88°; hydrogen bond O5-H···O7 2.12 Å; hydrogen bond O7-H···O11 1.88 Å | 0.00
- 2: C1-O2-C3-C4 -177°; O2-C3-C4-O5 57°; C3-C4-O5-H18 -43°; C3-C4-C6-O7 66°; C4-C6-O7-H20 74°; hydrogen bond O5-H···O2 2.21 Å; hydrogen bond O7-H···O11 2.01 Å | 0.68
- 3: C1-O2-C3-C4 -177°; O2-C3-C4-O5 57°; C3-C4-O5-H18 -44°; C3-C4-C6-O7 67°; C4-C6-O7-H20 76°; hydrogen bond O5-H···O2 2.20 Å; hydrogen bond O7-H···O11 2.00 Å | 0.70
- 4: C1-O2-C3-C4 177°; O2-C3-C4-O5 -52°; C3-C4-O5-H18 38°; C3-C4-C6-O7 64°; C4-C6-O7-H20 74°; hydrogen bond O5-H···O2 2.14 Å; hydrogen bond O7-H···O11 2.01 Å | 0.97
- 5: C1-O2-C3-C4 -86°; O2-C3-C4-O5 180°; C3-C4-O5-H18 -162°; C3-C4-C6-O7 74°; C4-C6-O7-H20 -53°; hydrogen bond O5-H···O11 2.04 Å; hydrogen bond O7-H···O2 1.99 Å | 1.46